Relaxed molecules, calculated positions (Å). Atoms in the order of the SMILES, hydrogens last

## C=CC/C=C\[C@@H]1C[C@@H]1C(=O)O

atom x y z
C1 -0.07 -3.42 -0.10
C2 0.12 -2.95 1.13
C3 0.72 -1.61 1.47
C4 1.31 -0.88 0.30
C5 0.72 0.08 -0.42
C6 -0.65 0.57 -0.20
C7 -1.43 1.14 -1.34
C8 -0.98 2.07 -0.25
C9 0.11 3.02 -0.55
O10 0.88 2.94 -1.48
O11 0.16 4.02 0.35
H12 -0.51 -4.40 -0.26
H13 0.19 -2.84 -0.98
H14 -0.16 -3.56 1.98
H15 1.49 -1.76 2.23
H16 -0.05 -1.00 1.95
H17 2.31 -1.19 0.01
H18 1.27 0.54 -1.23
H19 -1.23 0.04 0.54
H20 -0.91 1.25 -2.28
H21 -2.49 0.93 -1.40
H22 -1.70 2.42 0.47
H23 0.89 4.59 0.08

Bonds of each atom but hydrogen, with their lengths:
C1: C2 1.33, H12 1.09, H13 1.09
C2: C1 1.33, C3 1.51, H14 1.08
C3: C2 1.51, C4 1.50, H15 1.09, H16 1.09
C4: C3 1.50, C5 1.34, H17 1.09
C5: C4 1.34, C6 1.47, H18 1.08
C6: C5 1.47, C7 1.49, C8 1.54, H19 1.08
C7: C6 1.49, C8 1.50, H20 1.08, H21 1.08
C8: C6 1.54, C7 1.50, C9 1.48, H22 1.08
C9: C8 1.48, O10 1.21, O11 1.35
O10: C9 1.21
O11: C9 1.35, H23 0.96

## C/C=C/C=C/C=C\c1ccc(Cl)cc1

atom x y z
C1 -0.27 3.59 -4.01
C2 -0.93 3.15 -2.74
C3 -0.49 2.17 -1.95
C4 -1.15 1.77 -0.72
C5 -0.70 0.78 0.08
C6 -1.36 0.42 1.32
C7 -1.04 -0.59 2.15
C8 0.00 -1.60 1.95
C9 0.76 -2.03 3.04
C10 1.76 -2.98 2.91
C11 2.00 -3.54 1.65
Cl12 3.24 -4.73 1.47
C13 1.24 -3.16 0.55
C14 0.25 -2.20 0.71
H15 0.62 2.99 -4.21
H16 -0.94 3.49 -4.86
H17 0.03 4.63 -3.95
H18 -1.84 3.67 -2.46
H19 0.42 1.63 -2.22
H20 -2.05 2.30 -0.45
H21 0.21 0.25 -0.19
H22 -2.18 1.07 1.61
H23 -1.58 -0.65 3.09
H24 0.58 -1.59 4.02
H25 2.35 -3.30 3.75
H26 1.42 -3.62 -0.41
H27 -0.36 -1.93 -0.14

Bonds of each atom but hydrogen, with their lengths:
C1: C2 1.50, H15 1.09, H16 1.09, H17 1.08
C2: C1 1.50, C3 1.33, H18 1.08
C3: C2 1.33, C4 1.45, H19 1.09
C4: C3 1.45, C5 1.35, H20 1.08
C5: C4 1.35, C6 1.45, H21 1.09
C6: C5 1.45, C7 1.35, H22 1.09
C7: C6 1.35, C8 1.46, H23 1.09
C8: C7 1.46, C9 1.40, C14 1.40
C9: C8 1.40, C10 1.39, H24 1.09
C10: C9 1.39, C11 1.40, H25 1.08
C11: C10 1.40, Cl12 1.73, C13 1.39
Cl12: C11 1.73
C13: C11 1.39, C14 1.39, H26 1.08
C14: C8 1.40, C13 1.39, H27 1.08

## COCC#CCc1ccc(F)cc1

atom x y z
C1 -3.39 0.43 0.35
O2 -3.36 1.84 0.50
C3 -2.45 2.45 -0.39
C4 -1.06 2.08 -0.12
C5 0.08 1.76 0.11
C6 1.46 1.34 0.40
C7 1.66 -0.14 0.15
C8 1.60 -1.04 1.21
C9 1.76 -2.41 0.99
C10 1.99 -2.85 -0.30
F11 2.15 -4.16 -0.52
C12 2.05 -1.98 -1.37
C13 1.88 -0.62 -1.14
H14 -3.66 0.16 -0.68
H15 -2.42 -0.01 0.59
H16 -4.14 0.05 1.03
H17 -2.59 3.52 -0.27
H18 -2.70 2.19 -1.42
H19 1.70 1.58 1.43
H20 2.14 1.91 -0.23
H21 1.43 -0.68 2.21
H22 1.72 -3.12 1.80
H23 2.23 -2.36 -2.37
H24 1.93 0.08 -1.97

Bonds of each atom but hydrogen, with their lengths:
C1: O2 1.42, H14 1.10, H15 1.09, H16 1.08
O2: C1 1.42, C3 1.41
C3: O2 1.41, C4 1.46, H17 1.09, H18 1.09
C4: C3 1.46, C5 1.21
C5: C4 1.21, C6 1.47
C6: C5 1.47, C7 1.51, H19 1.08, H20 1.09
C7: C6 1.51, C8 1.39, C13 1.39
C8: C7 1.39, C9 1.40, H21 1.08
C9: C8 1.40, C10 1.38, H22 1.08
C10: C9 1.38, F11 1.34, C12 1.38
F11: C10 1.34
C12: C10 1.38, C13 1.39, H23 1.08
C13: C7 1.39, C12 1.39, H24 1.09

## CC

atom x y z
C1 0.01 0.02 0.76
C2 -0.01 -0.02 -0.76
H3 0.96 0.38 1.14
H4 -0.17 -0.96 1.19
H5 -0.77 0.69 1.14
H6 0.77 -0.69 -1.14
H7 -0.96 -0.39 -1.14
H8 0.16 0.96 -1.19

Bonds of each atom but hydrogen, with their lengths:
C1: C2 1.52, H3 1.08, H4 1.09, H5 1.10
C2: C1 1.52, H6 1.10, H7 1.09, H8 1.08

## CC(=O)O/C=C\[C@@H](C=O)c1cccs1

atom x y z
C1 -0.77 -1.63 3.37
C2 -1.24 -2.08 2.02
O3 -2.18 -2.79 1.80
O4 -0.44 -1.56 1.05
C5 -0.77 -1.84 -0.26
C6 -0.08 -1.27 -1.24
C7 1.04 -0.30 -0.99
C8 2.04 -0.28 -2.13
O9 1.89 -0.84 -3.19
C10 0.56 1.12 -0.80
C11 0.20 2.01 -1.77
C12 -0.24 3.25 -1.24
C13 -0.22 3.27 0.12
S14 0.34 1.79 0.76
H15 -0.82 -0.54 3.42
H16 -1.39 -2.07 4.14
H17 0.27 -1.92 3.51
H18 -1.59 -2.52 -0.39
H19 -0.34 -1.49 -2.26
H20 1.59 -0.59 -0.10
H21 2.94 0.33 -1.94
H22 0.26 1.79 -2.83
H23 -0.57 4.09 -1.84
H24 -0.50 4.07 0.78

Bonds of each atom but hydrogen, with their lengths:
C1: C2 1.50, H15 1.09, H16 1.08, H17 1.09
C2: C1 1.50, O3 1.20, O4 1.36
O3: C2 1.20
O4: C2 1.36, C5 1.38
C5: O4 1.38, C6 1.33, H18 1.07
C6: C5 1.33, C7 1.50, H19 1.08
C7: C6 1.50, C8 1.52, C10 1.51, H20 1.09
C8: C7 1.52, O9 1.21, H21 1.10
O9: C8 1.21
C10: C7 1.51, C11 1.36, S14 1.71
C11: C10 1.36, C12 1.42, H22 1.08
C12: C11 1.42, C13 1.36, H23 1.08
C13: C12 1.36, S14 1.71, H24 1.07
S14: C10 1.71, C13 1.71

## CC(C)(C)/C=C/[C@@H]1C[C@H]1CO

atom x y z
C1 -2.02 1.94 0.79
C2 -0.58 1.58 1.18
C3 -0.55 1.23 2.67
C4 0.33 2.78 0.93
C5 -0.17 0.37 0.40
C6 0.86 0.26 -0.45
C7 1.20 -0.96 -1.21
C8 0.72 -1.13 -2.64
C9 0.18 -2.01 -1.55
C10 0.58 -3.45 -1.49
O11 0.52 -3.97 -0.17
H12 -2.07 2.21 -0.27
H13 -2.38 2.78 1.38
H14 -2.69 1.10 0.95
H15 -0.91 2.07 3.27
H16 -1.19 0.37 2.88
H17 0.46 0.98 2.99
H18 1.36 2.57 1.22
H19 -0.02 3.63 1.52
H20 0.32 3.07 -0.12
H21 -0.79 -0.51 0.56
H22 1.51 1.12 -0.62
H23 2.21 -1.34 -1.04
H24 1.40 -1.57 -3.35
H25 0.07 -0.36 -3.03
H26 -0.84 -1.80 -1.23
H27 -0.09 -4.07 -2.08
H28 1.59 -3.56 -1.90
H29 1.00 -3.36 0.40

Bonds of each atom but hydrogen, with their lengths:
C1: C2 1.53, H12 1.09, H13 1.09, H14 1.09
C2: C1 1.53, C3 1.53, C4 1.53, C5 1.50
C3: C2 1.53, H15 1.09, H16 1.09, H17 1.09
C4: C2 1.53, H18 1.09, H19 1.09, H20 1.09
C5: C2 1.50, C6 1.34, H21 1.09
C6: C5 1.34, C7 1.48, H22 1.09
C7: C6 1.48, C8 1.52, C9 1.50, H23 1.09
C8: C7 1.52, C9 1.50, H24 1.08, H25 1.08
C9: C7 1.50, C8 1.50, C10 1.50, H26 1.09
C10: C9 1.50, O11 1.42, H27 1.09, H28 1.10
O11: C10 1.42, H29 0.96

## C#C[C@@H]1CC[C@@H](OC(F)(F)F)C1

atom x y z
C1 -0.50 1.89 -3.44
C2 -0.51 1.40 -2.33
C3 -0.50 0.81 -1.00
C4 0.50 1.49 -0.02
C5 1.20 0.35 0.74
C6 0.37 -0.90 0.43
O7 -0.83 -0.92 1.25
C8 -0.77 -1.69 2.33
F9 -1.90 -1.55 3.00
F10 0.24 -1.38 3.15
F11 -0.63 -2.99 2.03
C12 -0.09 -0.67 -1.00
H13 -0.49 2.31 -4.41
H14 -1.50 0.88 -0.58
H15 -0.04 2.15 0.66
H16 1.21 2.10 -0.56
H17 2.20 0.19 0.35
H18 1.28 0.52 1.81
H19 0.91 -1.83 0.57
H20 -0.90 -1.34 -1.29
H21 0.76 -0.82 -1.67

Bonds of each atom but hydrogen, with their lengths:
C1: C2 1.21, H13 1.06
C2: C1 1.21, C3 1.46
C3: C2 1.46, C4 1.56, C12 1.54, H14 1.09
C4: C3 1.56, C5 1.54, H15 1.09, H16 1.08
C5: C4 1.54, C6 1.53, H17 1.09, H18 1.09
C6: C5 1.53, O7 1.45, C12 1.52, H19 1.08
O7: C6 1.45, C8 1.33
C8: O7 1.33, F9 1.32, F10 1.34, F11 1.34
F9: C8 1.32
F10: C8 1.34
F11: C8 1.34
C12: C3 1.54, C6 1.52, H20 1.09, H21 1.09

## CN(C)CC(=S)OCCF

atom x y z
C1 0.40 -2.60 -0.54
N2 1.31 -1.47 -0.47
C3 1.11 -0.56 -1.58
C4 1.34 -0.83 0.84
C5 0.02 -0.22 1.26
S6 -1.07 -0.95 2.23
O7 -0.14 0.97 0.69
C8 -1.38 1.66 0.87
C9 -1.34 2.89 0.01
F10 -1.38 2.53 -1.32
H11 -0.66 -2.31 -0.51
H12 0.58 -3.14 -1.47
H13 0.58 -3.27 0.30
H14 0.10 -0.13 -1.63
H15 1.30 -1.09 -2.50
H16 1.82 0.27 -1.50
H17 1.62 -1.58 1.58
H18 2.09 -0.05 0.81
H19 -1.50 1.92 1.92
H20 -2.20 1.00 0.58
H21 -0.42 3.45 0.18
H22 -2.20 3.51 0.23

Bonds of each atom but hydrogen, with their lengths:
C1: N2 1.45, H11 1.10, H12 1.09, H13 1.09
N2: C1 1.45, C3 1.45, C4 1.46
C3: N2 1.45, H14 1.10, H15 1.08, H16 1.10
C4: N2 1.46, C5 1.51, H17 1.09, H18 1.08
C5: C4 1.51, S6 1.63, O7 1.33
S6: C5 1.63
O7: C5 1.33, C8 1.43
C8: O7 1.43, C9 1.50, H19 1.09, H20 1.09
C9: C8 1.50, F10 1.38, H21 1.09, H22 1.08
F10: C9 1.38